Deprotonation enthalpies, computed (gas phase, 298.15 K, ±0.5 kcal/mol)

COC(CC(C)C)=NCC(C)=O:

| ion formed | atom | deprotonation enthalpy (kcal/mol) |
| --- | --- | --- |
| COC(CC(C)C)=N[CH-]C(C)=O | C | 356.4 |
| [CH2-]C(=O)CN=C(CC(C)C)OC | C | 362.7 |

CC1CCN(CCO)C1:

| ion formed | atom | deprotonation enthalpy (kcal/mol) |
| --- | --- | --- |
| CC1CCN(CC[O-])C1 | O | 376.3 |

CS(=O)(=O)c1cc(Cl)[nH]n1:

| ion formed | atom | deprotonation enthalpy (kcal/mol) |
| --- | --- | --- |
| CS(=O)(=O)c1cc(Cl)[n-]n1 | N | 324.9 |
| [CH2-]S(=O)(=O)c1cc(Cl)[nH]n1 | C | 362.2 |

Sc1cnc(Cl)nc1:

| ion formed | atom | deprotonation enthalpy (kcal/mol) |
| --- | --- | --- |
| [S-]c1cnc(Cl)nc1 | S | 322.7 |

C=NC(=O)CC(C)=O:

| ion formed | atom | deprotonation enthalpy (kcal/mol) |
| --- | --- | --- |
| C=NC(=O)[CH-]C(C)=O | C | 337.1 |
| C=NC(=O)CC([CH2-])=O | C | 355.0 |

CC(=O)c1ccc2ccc(CN)cc2n1:

| ion formed | atom | deprotonation enthalpy (kcal/mol) |
| --- | --- | --- |
| [CH2-]C(=O)c1ccc2ccc(CN)cc2n1 | C | 360.0 |
| CC(=O)c1ccc2ccc(C[NH-])cc2n1 | N | 379.7 |

C#CNC(=S)NS(C)=O:

| ion formed | atom | deprotonation enthalpy (kcal/mol) |
| --- | --- | --- |
| C#C[N-]C(=S)NS(C)=O | N | 323.6 |
| C#CNC(=S)[N-]S(C)=O | N | 324.0 |
| [C-]#CNC(=S)NS(C)=O | C | 353.2 |